Distorted molecules, calculated positions (nm) and forces (kJ/mol/nm, ±9). Atoms in the order of the SMILES, hydrogens last

# CN(C)C(=O)CC(F)(F)F

Energy above the relaxed shape: 36.4 kJ/mol

{"atoms": ["C", "N", "C", "C", "O", "C", "C", "F", "F", "F", "H", "H", "H", "H", "H", "H", "H", "H"],
 "positions": [[0.1479, 0.1582, 0.0969], [0.0408, 0.0752, 0.0446], [-0.0854, 0.0805, 0.1168], [0.053, 0.0139, -0.0728], [0.1611, 0.0279, -0.1407], [-0.057, -0.0694, -0.1345], [-0.0579, -0.2074, -0.0881], [-0.1553, -0.2809, -0.1461], [0.055, -0.2747, -0.1144], [-0.0777, -0.2193, 0.0453], [0.1218, 0.2655, 0.0821], [0.2352, 0.1346, 0.0415], [0.1576, 0.1349, 0.1997], [-0.0626, 0.0583, 0.225], [-0.1545, 0.0099, 0.0849], [-0.1308, 0.178, 0.1119], [-0.0438, -0.0704, -0.2432], [-0.1521, -0.0247, -0.1147]],
 "forces": [[-1143.0, 705.0, -961.0], [-1364.0, -105.0, 424.0], [1687.0, 528.0, 2006.0], [3969.0, 654.0, -2669.0], [-2658.0, -583.0, 1506.0], [130.0, 1195.0, -533.0], [-59.0, -2679.0, 651.0], [-52.0, 565.0, 23.0], [49.0, 522.0, 23.0], [11.0, 328.0, -245.0], [244.0, -645.0, 218.0], [753.0, -85.0, -301.0], [244.0, -13.0, 1010.0], [-366.0, 242.0, -956.0], [-938.0, -1214.0, -601.0], [-45.0, 504.0, -66.0], [217.0, 52.0, 367.0], [-682.0, 26.0, 102.0]]}

# COP(=O)(OC)OCS(C)(=O)=O

Energy above the relaxed shape: 38.0 kJ/mol

{"atoms": ["C", "O", "P", "O", "O", "C", "O", "C", "S", "C", "O", "O", "H", "H", "H", "H", "H", "H", "H", "H", "H", "H", "H"],
 "positions": [[-0.1261, -0.1631, -0.1469], [-0.008, -0.0842, -0.1539], [-0.0019, 0.0609, -0.0942], [0.1316, 0.1175, -0.0928], [-0.1132, 0.1368, -0.1788], [-0.1377, 0.2746, -0.1468], [-0.0663, 0.0524, 0.0521], [0.017, 0.047, 0.1645], [0.0735, -0.1169, 0.207], [0.2185, -0.1448, 0.1019], [-0.0248, -0.2101, 0.1682], [0.1233, -0.1023, 0.3439], [-0.1571, -0.1787, -0.0424], [-0.2084, -0.1104, -0.199], [-0.1046, -0.2569, -0.1955], [-0.045, 0.328, -0.1613], [-0.1739, 0.2882, -0.0529], [-0.2101, 0.3079, -0.2237], [-0.04, 0.0787, 0.2465], [0.1055, 0.1163, 0.1544], [0.2909, -0.0639, 0.12], [0.1884, -0.1388, -0.0021], [0.252, -0.2384, 0.1322]],
 "forces": [[-1266.0, 414.0, 244.0], [452.0, 534.0, 246.0], [-613.0, -95.0, -626.0], [220.0, 79.0, -3.0], [371.0, -723.0, 944.0], [641.0, -90.0, -3642.0], [-217.0, -50.0, -627.0], [1429.0, 863.0, -790.0], [2950.0, 1161.0, 977.0], [-1041.0, 2402.0, 34.0], [-1246.0, -1066.0, -53.0], [-868.0, -348.0, -1432.0], [312.0, -54.0, -381.0], [431.0, -353.0, 123.0], [60.0, -156.0, -52.0], [182.0, 323.0, 80.0], [-1072.0, 154.0, 2643.0], [358.0, -80.0, 623.0], [-794.0, 294.0, 1233.0], [-730.0, -866.0, 19.0], [-216.0, -459.0, 150.0], [-74.0, -309.0, -37.0], [731.0, -1578.0, 327.0]]}

# CC(C)(C)[C@H](Cl)CC=O

Energy above the relaxed shape: 904.1 kJ/mol

{"atoms": ["C", "C", "C", "C", "C", "Cl", "C", "C", "O", "H", "H", "H", "H", "H", "H", "H", "H", "H", "H", "H", "H", "H"],
 "positions": [[-0.0018, -0.0864, -0.1585], [0.0771, -0.0329, -0.0318], [0.1996, 0.0863, -0.0766], [0.1371, -0.1168, 0.0445], [-0.0212, 0.0811, 0.0197], [0.0545, 0.1505, 0.1699], [-0.1588, 0.0003, 0.0948], [-0.2431, 0.1076, 0.109], [-0.2647, 0.2124, 0.0615], [-0.0738, -0.1434, -0.1187], [0.0669, -0.1369, -0.1986], [-0.0501, 0.0126, -0.2232], [0.155, 0.1268, -0.148], [0.2521, 0.1198, 0.0067], [0.2671, -0.004, -0.1305], [0.2102, -0.1993, 0.0119], [0.043, -0.2, 0.0835], [0.1818, -0.1004, 0.1351], [-0.058, 0.1372, -0.0371], [-0.1191, -0.0581, 0.1936], [-0.1932, -0.0743, 0.01], [-0.3505, 0.0573, 0.1818]],
 "forces": [[-1746.0, 8387.0, 2086.0], [-3660.0, 11834.0, -7246.0], [3155.0, -10550.0, 2085.0], [646.0, -11962.0, 5702.0], [4347.0, -12841.0, 12095.0], [-374.0, 718.0, -525.0], [6205.0, -2840.0, -2247.0], [-7843.0, -1656.0, 3888.0], [1155.0, 1911.0, -1242.0], [-2773.0, -2119.0, 863.0], [4592.0, -3893.0, -4300.0], [1511.0, -3087.0, 1592.0], [-3067.0, 4759.0, -5488.0], [324.0, 1126.0, 870.0], [-877.0, 2673.0, 1028.0], [-984.0, 1408.0, -924.0], [2139.0, 1640.0, -617.0], [735.0, 1741.0, 2192.0], [-4437.0, 8527.0, -8346.0], [-1328.0, 1572.0, -2425.0], [80.0, 1417.0, 1996.0], [2200.0, 1234.0, -1036.0]]}

# NC[C@H]1CCOC1=O

Energy above the relaxed shape: 72.9 kJ/mol

{"atoms": ["N", "C", "C", "C", "C", "O", "C", "O", "H", "H", "H", "H", "H", "H", "H", "H", "H"],
 "positions": [[0.0467, 0.0368, 0.2005], [0.0301, 0.1301, 0.0962], [-0.0167, 0.0565, -0.0266], [0.0809, -0.0401, -0.0871], [-0.0077, -0.1381, -0.164], [-0.1314, -0.1417, -0.0858], [-0.1353, -0.0326, -0.0008], [-0.2269, -0.0022, 0.0638], [-0.0367, -0.0011, 0.2402], [0.0913, 0.0738, 0.2786], [-0.0579, 0.1995, 0.1213], [0.1187, 0.1755, 0.0819], [-0.054, 0.1371, -0.1022], [0.1547, 0.0055, -0.1579], [0.1361, -0.0961, -0.0097], [0.0279, -0.2437, -0.164], [-0.0275, -0.1109, -0.2633]],
 "forces": [[355.0, -1895.0, 514.0], [-5088.0, -525.0, 627.0], [193.0, 1014.0, -1422.0], [1444.0, -360.0, -1334.0], [53.0, -1454.0, 2203.0], [225.0, 586.0, 330.0], [1703.0, -112.0, -2980.0], [-2645.0, 19.0, 2158.0], [-777.0, -106.0, -393.0], [1197.0, 846.0, 1217.0], [1448.0, -167.0, -430.0], [2629.0, 1904.0, -683.0], [588.0, -1443.0, 920.0], [-513.0, -241.0, 707.0], [-283.0, 459.0, -175.0], [-14.0, 844.0, 1.0], [-515.0, 630.0, -1259.0]]}

# C#CC[C@H](CC=O)CC(=O)O

Energy above the relaxed shape: 107.3 kJ/mol

{"atoms": ["C", "C", "C", "C", "C", "C", "O", "C", "C", "O", "O", "H", "H", "H", "H", "H", "H", "H", "H", "H", "H"],
 "positions": [[-0.0162, 0.0549, 0.2962], [0.0363, 0.0761, 0.1868], [0.0924, 0.0909, 0.0495], [0.0085, 0.0143, -0.067], [-0.1397, 0.0804, -0.0625], [-0.1426, 0.22, -0.1139], [-0.0462, 0.2782, -0.1619], [-0.0046, -0.1335, -0.0354], [0.1216, -0.1957, -0.046], [0.2277, -0.1491, -0.0865], [0.1187, -0.3271, -0.009], [-0.0497, 0.0608, 0.3955], [0.1053, 0.1921, 0.026], [0.1903, 0.0512, 0.0463], [0.0577, 0.0245, -0.1539], [-0.188, 0.0753, 0.034], [-0.198, 0.0269, -0.1274], [-0.2448, 0.2689, -0.1175], [-0.0817, -0.1693, -0.103], [-0.049, -0.1494, 0.0678], [0.2026, -0.3774, -0.0206]],
 "forces": [[1220.0, 723.0, -2284.0], [-744.0, -500.0, 724.0], [-1316.0, -1849.0, -172.0], [-2916.0, 1670.0, 5642.0], [3296.0, 344.0, 359.0], [278.0, 1062.0, -930.0], [-972.0, -509.0, 606.0], [-2863.0, 1997.0, 1384.0], [4671.0, -2845.0, -970.0], [-1590.0, 84.0, 445.0], [-381.0, -553.0, 254.0], [-265.0, -200.0, 483.0], [-244.0, 1495.0, -420.0], [1040.0, -598.0, 179.0], [1366.0, 795.0, -2965.0], [165.0, -110.0, 448.0], [-1741.0, -1406.0, -1669.0], [719.0, -268.0, 201.0], [275.0, -745.0, -211.0], [627.0, 140.0, -1008.0], [-622.0, 1271.0, -93.0]]}

# NC[C@H]1CC[C@H](Cl)C1

Energy above the relaxed shape: 54.3 kJ/mol

{"atoms": ["N", "C", "C", "C", "C", "C", "Cl", "C", "H", "H", "H", "H", "H", "H", "H", "H", "H", "H", "H", "H"],
 "positions": [[-0.0645, -0.1657, -0.1356], [0.0363, -0.0715, -0.1679], [0.0586, 0.0335, -0.0581], [-0.0673, 0.1118, -0.0172], [-0.1004, 0.0701, 0.1252], [0.0348, 0.0383, 0.186], [0.1249, 0.1896, 0.2224], [0.1082, -0.0428, 0.0748], [-0.1599, -0.1164, -0.1444], [-0.0665, -0.2414, -0.1955], [0.0134, -0.0171, -0.262], [0.1302, -0.1292, -0.1813], [0.134, 0.0953, -0.0865], [-0.0474, 0.2138, -0.0191], [-0.1523, 0.0916, -0.0845], [-0.1586, -0.0248, 0.1256], [-0.1506, 0.1404, 0.1849], [0.0328, -0.0132, 0.2812], [0.0692, -0.1393, 0.0734], [0.2144, -0.0379, 0.085]],
 "forces": [[-3147.0, 2121.0, 1790.0], [1292.0, 932.0, -844.0], [-1438.0, -3231.0, 1749.0], [-697.0, -1589.0, -327.0], [537.0, -1639.0, -157.0], [741.0, -870.0, -398.0], [26.0, 142.0, -109.0], [-1146.0, 3361.0, -374.0], [1844.0, -1264.0, 238.0], [-6.0, -1604.0, -1408.0], [339.0, -225.0, 197.0], [-345.0, 499.0, -67.0], [1991.0, 1886.0, -972.0], [283.0, 1775.0, -154.0], [300.0, 173.0, 165.0], [307.0, 502.0, -15.0], [-815.0, 1016.0, 491.0], [-215.0, -106.0, 63.0], [-450.0, -1679.0, 42.0], [597.0, -202.0, 93.0]]}

# Cc1ccc(/C=C\[C@H]2C[C@@H]2P(C)C)cc1

Energy above the relaxed shape: 710.7 kJ/mol

{"atoms": ["C", "C", "C", "C", "C", "C", "C", "C", "C", "C", "P", "C", "C", "C", "C", "H", "H", "H", "H", "H", "H", "H", "H", "H", "H", "H", "H", "H", "H", "H", "H", "H", "H", "H"],
 "positions": [[0.3317, -0.3767, 0.1372], [0.2753, -0.2424, 0.1108], [0.3541, -0.1429, 0.1128], [0.3333, -0.0014, 0.0772], [0.2092, 0.0252, 0.0278], [0.1709, 0.1678, -0.009], [0.0502, 0.2217, -0.0246], [-0.0673, 0.1606, 0.0561], [-0.1771, 0.2458, 0.1051], [-0.1759, 0.1838, -0.039], [-0.31, 0.0255, -0.0463], [-0.2691, -0.0409, -0.1958], [-0.4699, 0.1334, -0.1095], [0.1282, -0.0874, -0.0024], [0.1643, -0.2166, 0.046], [0.2766, -0.4475, 0.0836], [0.2885, -0.3934, 0.2339], [0.4388, -0.3907, 0.146], [0.468, -0.1428, 0.1689], [0.3885, 0.09, 0.0955], [0.262, 0.2229, -0.052], [0.0424, 0.3232, -0.0471], [-0.0613, 0.0669, 0.0944], [-0.2337, 0.2204, 0.1755], [-0.1705, 0.3575, 0.0932], [-0.1748, 0.2318, -0.1203], [-0.2521, 0.0376, -0.272], [-0.3282, -0.1263, -0.2207], [-0.1655, -0.0855, -0.1906], [-0.5346, 0.0434, -0.124], [-0.4436, 0.1818, -0.1777], [-0.4823, 0.188, -0.0224], [0.0443, -0.0689, -0.0539], [0.1078, -0.304, 0.0047]],
 "forces": [[-1243.0, 242.0, 1965.0], [1603.0, -3721.0, -320.0], [9416.0, 8954.0, 3107.0], [-1116.0, -2068.0, 748.0], [-1614.0, 671.0, -979.0], [2780.0, -836.0, -1783.0], [12.0, -1767.0, 4417.0], [1758.0, 3161.0, -3504.0], [4330.0, 4540.0, -7251.0], [-5249.0, -6952.0, 7201.0], [-648.0, 4542.0, 2650.0], [3459.0, -1020.0, -3016.0], [-1373.0, -10242.0, 9825.0], [2894.0, -963.0, 2847.0], [-5623.0, 443.0, -4159.0], [-107.0, -1262.0, -1395.0], [268.0, -639.0, 1168.0], [-129.0, 282.0, -493.0], [-2952.0, -802.0, -1559.0], [1047.0, -798.0, 294.0], [-1354.0, -619.0, 591.0], [-323.0, 1348.0, -702.0], [593.0, -2372.0, 1077.0], [-4493.0, -2566.0, 5117.0], [432.0, -1143.0, 513.0], [530.0, 3889.0, -5644.0], [-758.0, -656.0, -150.0], [-750.0, -155.0, -666.0], [-735.0, 250.0, 250.0], [-113.0, 1446.0, -100.0], [3471.0, 6823.0, -10351.0], [-1108.0, 989.0, 1448.0], [-2934.0, 112.0, -1759.0], [29.0, 889.0, 615.0]]}

# O=C=NCc1ccc(C(F)(F)F)cc1

Energy above the relaxed shape: 1050.8 kJ/mol

{"atoms": ["O", "C", "N", "C", "C", "C", "C", "C", "C", "F", "F", "F", "C", "C", "H", "H", "H", "H", "H", "H"],
 "positions": [[0.2318, 0.1134, -0.2922], [0.1349, 0.1305, -0.2805], [0.0047, 0.1757, -0.2918], [-0.103, 0.1377, -0.2221], [-0.0634, 0.0489, -0.0719], [-0.0206, -0.0746, -0.0815], [0.0115, -0.1481, 0.0238], [0.0167, -0.0897, 0.1465], [0.0516, -0.1591, 0.2635], [0.0172, -0.113, 0.381], [0.0229, -0.2874, 0.2602], [0.1988, -0.1864, 0.2621], [-0.0168, 0.0561, 0.1472], [-0.055, 0.1316, 0.047], [-0.1612, 0.0995, -0.2553], [-0.149, 0.2434, -0.179], [-0.0507, -0.1142, -0.1881], [0.0324, -0.2425, 0.0093], [-0.0089, 0.1053, 0.2322], [-0.0614, 0.2207, 0.0453]],
 "forces": [[28525.0, -5020.0, -3132.0], [-34731.0, 6863.0, 2611.0], [9043.0, -1207.0, -2213.0], [17976.0, 14291.0, 18941.0], [-1369.0, 7211.0, -2478.0], [-2325.0, -1073.0, -5646.0], [410.0, 1345.0, 2723.0], [-1835.0, 4940.0, -1974.0], [4356.0, -3364.0, 1574.0], [133.0, 695.0, -167.0], [-2202.0, -1107.0, -127.0], [-1357.0, 2147.0, 411.0], [1147.0, -4359.0, 1020.0], [721.0, -12628.0, -4086.0], [-20743.0, -14131.0, -12798.0], [578.0, -2491.0, -734.0], [1297.0, -83.0, 2118.0], [1062.0, -4681.0, -325.0], [603.0, 1644.0, 4237.0], [-1288.0, 11007.0, 48.0]]}